Computed reaction enthalpies from bond strengths (isolated molecules, 298.15 K, bond dissociation enthalpies in kcal/mol, from a machine-learned potential, ±0.5 kcal/mol):

CC(C)(C)CC=CCS + hydrogen peroxide, OO -> CC(C)(C)CC=CO + OCS: ΔH -53.1 kcal/mol
  broken: C-C in CC(C)(C)CC=CCS 95.5, O-O in hydrogen peroxide, OO 50.1
  formed: C-O in CC(C)(C)CC=CO 109.6, C-O in OCS 89.1

N#CCC(=O)OC(=O)CC=O + methane, C -> CC(=O)CC(=O)OC(=O)CC#N + hydrogen, [H][H]: ΔH 4.0 kcal/mol
  broken: C-H in N#CCC(=O)OC(=O)CC=O 90.6, C-H in methane, C 104.7
  formed: C-C in CC(=O)CC(=O)OC(=O)CC#N 87.2, H-H in hydrogen, [H][H] 104.1